Calculated conformers (gas phase, atoms numbered as in the SMILES, hydrogens last, ±0.4 kJ/mol):

CC(=O)c1ccc(C(C)(C)C)o1:

| conformer | shape | relative energy (kJ/mol) |
| --- | --- | --- |
| 1 | C1-C2-C4-C5 -180°; C6-C7-C8-C9 0° | 0.0 |
| 2 | C1-C2-C4-C5 0°; C6-C7-C8-C9 -1° | 3.6 |
| 3 | C1-C2-C4-C5 -180°; C6-C7-C8-C9 180° | 7.8 |

CC(=O)c1ccc(C(C)=O)o1:

| conformer | shape | relative energy (kJ/mol) |
| --- | --- | --- |
| 1 | C1-C2-C4-C5 -180°; C6-C7-C8-C9 -179° | 0.0 |
| 2 | C1-C2-C4-C5 0°; C6-C7-C8-C9 -179° | 3.9 |
| 3 | C1-C2-C4-C5 0°; C6-C7-C8-C9 1° | 14.9 |

CC(=O)c1ccc(C(C)C)o1:

| conformer | shape | relative energy (kJ/mol) |
| --- | --- | --- |
| 1 | C1-C2-C4-C5 180°; C6-C7-C8-C9 118° | 0.0 |
| 2 | C1-C2-C4-C5 -1°; C6-C7-C8-C9 -118° | 3.7 |
| 3 | C1-C2-C4-C5 -179°; C6-C7-C8-C9 -62° | 4.8 |
| 4 | C1-C2-C4-C5 0°; C6-C7-C8-C9 -61° | 8.9 |

CC(=O)c1ccc(C(F)(F)F)o1:

| conformer | shape | relative energy (kJ/mol) |
| --- | --- | --- |
| 1 | C1-C2-C4-C5 180°; C6-C7-C8-F9 122° | 0.0 |
| 2 | C1-C2-C4-C5 0°; C6-C7-C8-F9 0° | 7.1 |

CC(=O)c1ccc(C(N)=O)o1:

| conformer | shape | relative energy (kJ/mol) |
| --- | --- | --- |
| 1 | C1-C2-C4-C5 -180°; C6-C7-C8-N9 179°; C7-C8-N9-H17 1° | 0.0 |
| 2 | C1-C2-C4-C5 0°; C6-C7-C8-N9 179°; C7-C8-N9-H17 -2° | 0.6 |
| 3 | C1-C2-C4-C5 180°; C6-C7-C8-N9 1°; C7-C8-N9-H17 -179° | 12.1 |
| 4 | C1-C2-C4-C5 0°; C6-C7-C8-N9 -14°; C7-C8-N9-H17 -24° | 22.9 |

CC(=O)c1ccc(C=O)o1:

| conformer | shape | relative energy (kJ/mol) |
| --- | --- | --- |
| 1 | C1-C2-C4-C5 -180°; C6-C7-C8-O9 -1° | 0.0 |
| 2 | C1-C2-C4-C5 0°; C6-C7-C8-O9 0° | 5.4 |
| 3 | C1-C2-C4-C5 0°; C6-C7-C8-O9 -180° | 12.0 |